**Proton affinities (computed, isolated molecules, 298.15 K, from a machine-learned potential, ±2 kJ/mol)**

**CSC1CCC(C(C)C)CC1**

ion formed: atom, proton affinity (kJ/mol)
C[SH+]C1CCC(C(C)C)CC1: S, 868

**COC(=O)CC(C)(C)C(C)C**

COC(=[OH+])CC(C)(C)C(C)C: O, 852
C[OH+]C(=O)CC(C)(C)C(C)C: O, 776

**N#CCC(CN)c1ccncc1**

N#CCC(CN)c1cc[nH+]cc1: N, 945
N#CCC(C[NH3+])c1ccncc1: N, 911
[NH+]#CCC(CN)c1ccncc1: N, 812

**N#CN1CCOC(Cc2ccccc2)C1**

[NH+]#CN1CCOC(Cc2ccccc2)C1: N, 871
N#C[NH+]1CCOC(Cc2ccccc2)C1: N, 829
N#CN1CC[OH+]C(Cc2ccccc2)C1: O, 810